A distorted molecule, calculated positions (Å), relaxed positions (Å), forces (kcal/mol/Å, ±0.2) and work on the way back, half of force times distance (kcal/mol). Atoms in the order of the SMILES, hydrogens last

## CC#C[C@H]1C[C@H]1/C=C/c1ccc(F)cc1

{"atoms": ["C", "C", "C", "C", "C", "C", "C", "C", "C", "C", "C", "C", "F", "C", "C", "H", "H", "H", "H", "H", "H", "H", "H", "H", "H", "H", "H", "H"],
 "positions": [[-1.557, 3.586, 0.452], [-0.848, 2.969, -0.665], [-0.257, 2.458, -1.585], [0.451, 1.826, -2.666], [1.843, 1.289, -2.424], [0.718, 0.324, -2.614], [0.171, -0.476, -1.497], [0.828, -0.764, -0.369], [0.295, -1.514, 0.773], [-1.07, -1.781, 0.933], [-1.537, -2.508, 2.019], [-0.625, -2.962, 2.956], [-1.075, -3.662, 4.011], [0.728, -2.709, 2.847], [1.177, -1.981, 1.751], [-0.972, 4.397, 0.882], [-2.513, 3.993, 0.125], [-1.75, 2.855, 1.234], [0.254, 2.231, -3.649], [2.564, 1.394, -3.22], [2.201, 1.412, -1.506], [0.662, -0.153, -3.584], [-0.844, -0.831, -1.633], [1.856, -0.432, -0.268], [-1.782, -1.406, 0.212], [-2.588, -2.716, 2.15], [1.406, -3.073, 3.603], [2.234, -1.774, 1.649]],
 "relaxed_positions": [[-1.557, 3.586, 0.452], [-0.848, 2.969, -0.665], [-0.257, 2.458, -1.585], [0.451, 1.826, -2.666], [1.843, 1.289, -2.424], [0.718, 0.324, -2.614], [0.171, -0.476, -1.497], [0.828, -0.764, -0.369], [0.295, -1.514, 0.773], [-1.07, -1.781, 0.933], [-1.537, -2.508, 2.019], [-0.625, -2.962, 2.956], [-1.075, -3.662, 4.011], [0.728, -2.709, 2.847], [1.177, -1.981, 1.751], [-0.972, 4.397, 0.882], [-2.513, 3.993, 0.125], [-1.75, 2.855, 1.234], [0.254, 2.231, -3.649], [2.564, 1.394, -3.22], [2.231, 1.423, -1.426], [0.662, -0.153, -3.584], [-0.844, -0.831, -1.633], [1.856, -0.432, -0.268], [-1.782, -1.406, 0.212], [-2.588, -2.716, 2.15], [1.406, -3.073, 3.603], [2.234, -1.774, 1.649]],
 "forces": [[0.1, 0.5, -0.3], [0.0, -0.2, -0.2], [-0.2, 0.3, 0.8], [0.2, -0.4, -1.8], [-30.4, -10.6, -80.2], [-0.8, -0.1, -0.4], [1.1, 0.2, 0.0], [0.2, 0.7, -0.7], [-0.4, -0.1, 0.0], [-0.3, -0.5, 0.8], [1.0, 0.5, -0.6], [-0.5, 0.0, -0.2], [0.0, -0.2, 0.3], [0.7, 0.2, -0.1], [-0.3, -0.2, 0.1], [-0.2, -0.1, 0.0], [0.2, -0.1, 0.1], [0.0, -0.3, 0.1], [-0.1, -0.2, 0.2], [-0.9, -0.2, -1.2], [32.0, 10.9, 83.3], [-0.3, 0.0, -0.1], [-0.6, -0.2, -0.1], [-0.1, 0.1, 0.0], [0.0, 0.1, -0.2], [-0.5, -0.1, 0.1], [0.0, -0.1, 0.0], [0.1, 0.0, 0.1]],
 "work": [[0.0], [0.0], [0.0], [0.0], [0.0], [0.0], [0.0], [0.0], [0.0], [0.0], [0.0], [0.0], [0.0], [0.0], [0.0], [0.0], [0.0], [0.0], [0.0], [0.0], [3.9], [0.0], [0.0], [0.0], [0.0], [0.0], [0.0], [0.0]]}

Sum of the work: 3.9 kcal/mol. Energy above the relaxed shape: 3.6 kcal/mol